Isomers, calculated (isolated molecules, 298.15 K)

**C9H14O (±0.8 kJ/mol)**

isomer: ΔH relative to the lowest isomer listed (kJ/mol)
C#CC[C@@H]1CC[C@@H](O)CC1: 0
C#CC[C@@H]1CC[C@H](O)CC1: 1

**C12H12O4 (±1.1 kJ/mol)**

Cc1ccc([C@H](O)/C=C/C(=O)C(=O)O)cc1: 0
Cc1ccc([C@H](O)/C=C\C(=O)C(=O)O)cc1: 3

**C16H17N3O2 (±1.3 kJ/mol)**

O=C(c1ccccc1)[C@H]1CCNC[C@@H]1C(=O)n1ccnc1: 0
O=C(c1ccccc1)[C@H]1CCNC[C@H]1C(=O)n1ccnc1: 15

**C6H11NO3 (±1.9 kJ/mol)**

COC(=O)[C@H]1N[C@@H]1CCO: 0
COC[C@H]1N[C@@H]1OC(C)=O: 46

**C6H4ClF3O2 (±2 kJ/mol)**

C=C/C=C(\Cl)C(=O)OC(F)(F)F: 0
C=C/C=C(\OC(F)(F)F)C(=O)Cl: 27

**C16H27N5O (±1.3 kJ/mol)**

C#CN(NC1CCN(/C=N/C2CCCCCC2)CC1)C(N)=O: 0
C#CN(NC1CCN(/C=N\C2CCCCCC2)CC1)C(N)=O: 34

**C6H14FNOSi (±1.9 kJ/mol)**

C[Si](C)(C)CC(=O)NCF: 0
C[Si](C)(C)[C@H](F)CC(N)=O: 15
C[Si](C)(C)CNC(=O)CF: 38
C[Si](C)(C)[C@H](CCF)N=O: 277

**C12H13N7O3 (±4 kJ/mol)**

NC(=O)c1ccnc(/N=C/c2nncn2C(=O)CCCO)n1: 0
C#Cc1c(C)nc(C(=O)Nc2nn[nH]c2C(N)=O)n1CCO: 100
OCn1nc(O)c(C[C@H](O)Nc2ccc3cnnnc3c2)n1: 229
C#Cc1cnc(NC(=O)Nc2nn[nH]c2OC)c(OC)c1N: 230